Relaxed molecules, computed positions (bohr). Atoms in the order of the SMILES, hydrogens last

COC(=O)[C@@H](O)[C@H](O)CCN:

C1: at (-0.941, -7.059, 1.596)
O2: at (0.401, -4.879, 0.710)
C3: at (-0.605, -3.802, -1.333)
O4: at (-2.416, -4.600, -2.455)
C5: at (0.788, -1.420, -2.098)
O6: at (-0.166, -0.558, -4.414)
C7: at (0.531, 0.543, 0.006)
O8: at (-2.062, 0.681, 0.628)
C9: at (1.614, 3.076, -0.817)
C10: at (1.498, 5.075, 1.248)
N11: at (-1.145, 5.701, 1.839)
H12: at (-2.859, -6.537, 2.107)
H13: at (-0.991, -8.504, 0.140)
H14: at (0.096, -7.714, 3.236)
H15: at (2.790, -1.877, -2.326)
H16: at (-1.780, -1.377, -4.628)
H17: at (1.616, -0.159, 1.630)
H18: at (-2.329, 2.318, 1.414)
H19: at (3.585, 2.805, -1.371)
H20: at (0.594, 3.719, -2.490)
H21: at (2.360, 4.342, 2.971)
H22: at (2.595, 6.729, 0.671)
H23: at (-1.245, 6.850, 3.361)
H24: at (-1.932, 6.649, 0.375)

N#CCc1cccc(-c2ccc(N)cc2)c1:

N1: at (3.087, 1.841, 8.109)
C2: at (2.015, -0.031, 7.755)
C3: at (0.641, -2.378, 7.277)
C4: at (0.260, -2.924, 4.494)
C5: at (-0.133, -5.411, 3.730)
C6: at (-0.580, -5.945, 1.198)
C7: at (-0.630, -4.007, -0.573)
C8: at (-0.239, -1.501, 0.160)
C9: at (-0.279, 0.569, -1.710)
C10: at (1.344, 2.641, -1.485)
C11: at (1.310, 4.590, -3.237)
C12: at (-0.360, 4.534, -5.278)
N13: at (-0.485, 6.552, -6.969)
C14: at (-1.990, 2.473, -5.515)
C15: at (-1.941, 0.527, -3.759)
C16: at (0.205, -0.993, 2.715)
H17: at (-1.181, -2.247, 8.231)
H18: at (1.675, -3.922, 8.165)
H19: at (-0.081, -6.923, 5.104)
H20: at (-0.861, -7.877, 0.601)
H21: at (-0.923, -4.447, -2.549)
H22: at (2.682, 2.716, 0.056)
H23: at (2.593, 6.169, -3.023)
H24: at (-1.151, 6.096, -8.690)
H25: at (1.115, 7.572, -7.092)
H26: at (-3.322, 2.413, -7.066)
H27: at (-3.253, -1.026, -3.963)
H28: at (0.489, 0.939, 3.317)